Geometry, computed (gas phase, Å, at the energy minimum)

20
C10H6BrF2N
C 0.140 -0.305 0.177
H 0.027 2.740 -2.227
C 0.046 1.895 -1.554
C 1.257 1.199 -1.350
C -1.072 0.397 -0.028
F 3.481 -0.370 -1.250
C -2.101 -1.132 1.487
H 2.469 -1.674 -0.132
C 1.311 0.125 -0.500
H -0.768 -2.642 2.276
C 2.598 -0.602 -0.242
H -2.028 2.037 -1.056
H 2.151 1.510 -1.869
C -1.097 1.506 -0.906
Br -3.577 -1.796 2.448
N 0.230 -1.387 1.001
C -0.852 -1.780 1.627
H -3.168 0.458 0.537
F 3.175 -0.131 0.897
C -2.222 -0.049 0.664

Structure: FC(F)c1cccc2cc(Br)cnc12